Bonds broken and formed (computed, isolated molecules, 298.15 K, bond dissociation enthalpies in kJ/mol, ±3 kJ/mol)

COC(=O)c1cccc(CCN(C)C)c1 + Cl (hydrogen chloride) -> COC(=O)c1cccc(CCl)c1 + CN(C)C (trimethylamine): ΔH 35.0 kJ/mol
  broken: C-C in COC(=O)c1cccc(CCN(C)C)c1 290.3, Cl-H in Cl (hydrogen chloride) 431.1
  formed: C-Cl in COC(=O)c1cccc(CCl)c1 299.6, C-H in CN(C)C (trimethylamine) 386.8

ON=Cc1nnn(CC(O)NCc2ccc3nc[nH]c3c2)n1 + CCl (chloromethane) -> C (methane) + ON=Cc1nnn(C(Cl)C(O)NCc2ccc3nc[nH]c3c2)n1: ΔH -0.5 kJ/mol
  broken: H-C in ON=Cc1nnn(CC(O)NCc2ccc3nc[nH]c3c2)n1 405.3, C-Cl in CCl (chloromethane) 349.7
  formed: H-C in C (methane) 438.0, C-Cl in ON=Cc1nnn(C(Cl)C(O)NCc2ccc3nc[nH]c3c2)n1 317.5

C#Cc1nc(O)cc(C(C)(C)C)n1 + C (methane) -> CO (methanol) + C#Cc1nccc(C(C)(C)C)n1: ΔH 94.4 kJ/mol
  broken: O-C in C#Cc1nc(O)cc(C(C)(C)C)n1 486.8, C-H in C (methane) 438.0
  formed: O-C in CO (methanol) 384.1, C-H in C#Cc1nccc(C(C)(C)C)n1 446.3

C=CC(CC(C=C)c1ccncc1)C(=C)C + [H][H] (hydrogen) -> C=CCCC(C=C)c1ccncc1 + C=CC (propene): ΔH -23.6 kJ/mol
  broken: C-C in C=CC(CC(C=C)c1ccncc1)C(=C)C 352.1, H-H in [H][H] (hydrogen) 435.4
  formed: C-H in C=CCCC(C=C)c1ccncc1 360.7, C-H in C=CC (propene) 450.4